Geometry, computed (gas phase, Å, at the energy minimum)

25
C8H13N3O
H 1.23 0.91 -1.28
H 0.08 4.19 1.17
C 1.01 0.01 -0.70
N 2.50 -3.28 0.78
H 0.51 -1.17 -2.45
H -1.67 4.25 0.98
C -0.58 -2.40 -0.32
N -0.58 1.24 0.72
H 2.19 -1.34 -1.93
C 1.71 -2.88 0.03
H 1.72 -0.04 0.13
H -1.09 0.24 -0.99
H -1.24 -2.34 -1.18
N 0.79 -2.45 -0.85
H -0.94 3.24 2.25
H -0.78 -3.33 0.21
C -0.78 -1.19 0.59
H -0.15 -1.30 1.47
H -1.82 -1.14 0.91
H -0.42 1.12 1.71
C -0.76 2.49 0.22
C 1.17 -1.23 -1.58
O -0.85 2.70 -0.98
C -0.41 0.09 -0.15
C -0.83 3.60 1.23

Structure: CC(=O)NC1CCN(C#N)CC1